Bond dissociation enthalpy by substituent, calculated (gas phase, 298.15 K, ±2 kJ/mol):

substituent: molecule | product | bond dissociation enthalpy (kJ/mol)
trimethylsilyl: C=CC(OC=N)[Si](C)(C)C | C=CC([O])[Si](C)(C)C + [CH]=N | 359.9
silyl: C=CC([SiH3])OC=N | C=CC([O])[SiH3] + [CH]=N | 368.4
methylthio: C=CC(OC=N)SC | C=CC([O])SC + [CH]=N | 387.8
trifluoromethoxy: C=CC(OC=N)OC(F)(F)F | C=CC([O])OC(F)(F)F + [CH]=N | 400.1
mercapto: C=CC(S)OC=N | C=CC([O])S + [CH]=N | 400.4
methoxy: C=CC(OC)OC=N | C=CC([O])OC + [CH]=N | 400.5
acetoxy: C=CC(OC=N)OC(C)=O | C=CC([O])OC(C)=O + [CH]=N | 403.1
bromo: C=CC(Br)OC=N | C=CC([O])Br + [CH]=N | 403.4
chloro: C=CC(Cl)OC=N | C=CC([O])Cl + [CH]=N | 405.0
phenoxy: C=CC(OC=N)Oc1ccccc1 | C=CC([O])Oc1ccccc1 + [CH]=N | 406.0
methoxymethyl: C=CC(COC)OC=N | C=CC([O])COC + [CH]=N | 407.0
2-oxopropyl: C=CC(CC(C)=O)OC=N | C=CC([O])CC(C)=O + [CH]=N | 409.2
formyl: C=CC(C=O)OC=N | C=CC([O])C=O + [CH]=N | 409.6
dimethylamino: C=CC(OC=N)N(C)C | C=CC([O])N(C)C + [CH]=N | 409.8
tert-butyl: C=CC(OC=N)C(C)(C)C | C=CC([O])C(C)(C)C + [CH]=N | 412.0
ethyl: C=CC(CC)OC=N | C=CC([O])CC + [CH]=N | 412.4
allyl: C=CCC(C=C)OC=N | C=CCC([O])C=C + [CH]=N | 412.6
H: C=CCOC=N | C=CC[O] + [CH]=N | 412.6
4-methoxyphenyl: C=CC(OC=N)c1ccc(OC)cc1 | C=CC([O])c1ccc(OC)cc1 + [CH]=N | 412.7
hydroxymethyl: C=CC(CO)OC=N | C=CC([O])CO + [CH]=N | 412.9
isopropenyl: C=CC(OC=N)C(=C)C | C=CC([O])C(=C)C + [CH]=N | 412.9
methyl: C=CC(C)OC=N | C=CC(C)[O] + [CH]=N | 413.4
vinyl: C=CC(C=C)OC=N | C=CC([O])C=C + [CH]=N | 413.7
2-furyl: C=CC(OC=N)c1ccco1 | C=CC([O])c1ccco1 + [CH]=N | 413.7
carboxymethyl: C=CC(CC(=O)O)OC=N | C=CC([O])CC(=O)O + [CH]=N | 413.9
nitro: C=CC(OC=N)[N+](=O)[O-] | C=CC([O])[N+](=O)[O-] + [CH]=N | 414.2
carboxy: C=CC(OC=N)C(=O)O | C=CC([O])C(=O)O + [CH]=N | 414.3
benzyl: C=CC(Cc1ccccc1)OC=N | C=CC([O])Cc1ccccc1 + [CH]=N | 414.9
propargyl: C#CCC(C=C)OC=N | C#CCC([O])C=C + [CH]=N | 415.2
fluoromethyl: C=CC(CF)OC=N | C=CC([O])CF + [CH]=N | 415.5
4-(trifluoromethyl)phenyl: C=CC(OC=N)c1ccc(C(F)(F)F)cc1 | C=CC([O])c1ccc(C(F)(F)F)cc1 + [CH]=N | 415.6
4-fluorophenyl: C=CC(OC=N)c1ccc(F)cc1 | C=CC([O])c1ccc(F)cc1 + [CH]=N | 415.9
hydroxy: C=CC(O)OC=N | C=CC([O])O + [CH]=N | 415.9
trifluoromethyl: C=CC(OC=N)C(F)(F)F | C=CC([O])C(F)(F)F + [CH]=N | 416.0
cyano: C=CC(C#N)OC=N | C=CC([O])C#N + [CH]=N | 416.1
4-cyanophenyl: C=CC(OC=N)c1ccc(C#N)cc1 | C=CC([O])c1ccc(C#N)cc1 + [CH]=N | 416.2
4-nitrophenyl: C=CC(OC=N)c1ccc([N+](=O)[O-])cc1 | C=CC([O])c1ccc([N+](=O)[O-])cc1 + [CH]=N | 416.4
2-thienyl: C=CC(OC=N)c1cccs1 | C=CC([O])c1cccs1 + [CH]=N | 416.5
chloromethyl: C=CC(CCl)OC=N | C=CC([O])CCl + [CH]=N | 416.8
cyanomethyl: C=CC(CC#N)OC=N | C=CC([O])CC#N + [CH]=N | 418.7